# Effects of one substituent, computed (gas phase, 298.15 K, machine-learned potential, ±0.03 eV)

## Bond dissociation enthalpy

| substituent | molecule | product | bond dissociation enthalpy (eV) |
| --- | --- | --- | --- |
| dimethylamino | CN(C)c1ccc(OS(=O)(=O)O)cc1 | CN(C)c1c[c]c(OS(=O)(=O)O)cc1 + [H] | 4.977 |
| methyl | Cc1ccc(OS(=O)(=O)O)cc1 | Cc1c[c]c(OS(=O)(=O)O)cc1 + [H] | 4.996 |
| methoxycarbonyl | COC(=O)c1ccc(OS(=O)(=O)O)cc1 | COC(=O)c1c[c]c(OS(=O)(=O)O)cc1 + [H] | 4.998 |
| H | O=S(=O)(O)Oc1ccccc1 | O=S(=O)(O)Oc1[c]cccc1 + [H] | 5.002 |
| ethynyl | C#Cc1ccc(OS(=O)(=O)O)cc1 | C#Cc1c[c]c(OS(=O)(=O)O)cc1 + [H] | 5.010 |

| substituent | molecule | product | bond dissociation enthalpy (eV) |
| --- | --- | --- | --- |
| dimethylamino | CN(C)c1cccc(C(F)(F)F)c1 | CN(C)c1c[c]cc(C(F)(F)F)c1 + [H] | 4.890 |
| amino | Nc1cccc(C(F)(F)F)c1 | Nc1c[c]cc(C(F)(F)F)c1 + [H] | 4.903 |
| isopropyl | CC(C)c1cccc(C(F)(F)F)c1 | CC(C)c1c[c]cc(C(F)(F)F)c1 + [H] | 4.904 |
| methylthio | CSc1cccc(C(F)(F)F)c1 | CSc1c[c]cc(C(F)(F)F)c1 + [H] | 4.911 |
| acetoxy | CC(=O)Oc1cccc(C(F)(F)F)c1 | CC(=O)Oc1c[c]cc(C(F)(F)F)c1 + [H] | 4.926 |

## Deprotonation enthalpy

| substituent | molecule | product | deprotonation enthalpy (eV) |
| --- | --- | --- | --- |
| 4-cyanophenyl | C=CNC(C=C)c1ccc(C#N)cc1 | C=C[N-]C(C=C)c1ccc(C#N)cc1 | 15.384 |
| cyanomethyl | C=CNC(C=C)CC#N | C=C[N-]C(C=C)CC#N | 15.430 |
| dimethylphosphino | C=CNC(C=C)P(C)C | C=C[N-]C(C=C)P(C)C | 15.660 |
| hydroxy | C=CNC(O)C=C | C=C[N-]C(O)C=C | 15.687 |
| methoxymethyl | C=CNC(C=C)COC | C=C[N-]C(C=C)COC | 15.929 |